Computed molecules in contact (isolated molecules, best geometry found, against the relaxed molecules far apart, ±0.004 eV):

pair: binding energy (eV) | closest contact
OB(O)CO[SiH3] with bromomethane, CBr: 0.092 | H···H 2.43 Å
CCC1CC1 with pyrrole, c1cc[nH]c1: 0.159 | H···H 2.37 Å
CP(C)/C=C/Br with methanol, CO: 0.174 | H···O 2.40 Å
CC(=O)CO[SiH3] with benzonitrile, N#Cc1ccccc1: 0.179 | O···H 2.51 Å
CSCC=O with chlorobenzene, Clc1ccccc1: 0.185 | O···H 2.77 Å
N#CCCC#N with chloroform, ClC(Cl)Cl: 0.252 | N···H 2.34 Å
O=CC(Cl)Cl with trimethylamine, CN(C)C: 0.293 | H···N 2.13 Å
O=[N+]([O-])CC=S with ethylene oxide, C1CO1: 0.301 | H···O 2.33 Å
CN(CS)N=O with phenol, Oc1ccccc1: 0.365 | O···H 1.93 Å
O=C[C@@H]1CO1 with acetic acid, CC(=O)O: 0.409 | O···H 1.79 Å
methoxide, C[O-] with furan, c1ccoc1: 0.665 | O···H 1.67 Å
hydrosulfide, [SH-] with indole, c1ccc2[nH]ccc2c1: 1.031 | S···H 2.11 Å